**Conformers (calculated, gas phase, atoms numbered as in the SMILES, hydrogens last, machine-learned potential, ±0.1 kcal/mol)**

**C#Cc1cccc(C[C@@H]2CCC[C@@H](C[C@@H]3CSc4ncsc43)C2)c1**

conformer: shape, relative energy (kcal/mol)
1: C6-C7-C8-C9 -107°; C7-C8-C9-C10 -173°; C12-C13-C14-C15 169°; C13-C14-C15-C16 -180°; C8 on C9 equatorial; C14 on C13 axial, 0.00
2: C6-C7-C8-C9 103°; C7-C8-C9-C10 -62°; C12-C13-C14-C15 -180°; C13-C14-C15-C16 174°; C8 on C9 axial; C14 on C13 equatorial, 0.70
3: C6-C7-C8-C9 74°; C7-C8-C9-C10 -174°; C12-C13-C14-C15 -60°; C13-C14-C15-C16 -59°; C8 on C9 equatorial; C14 on C13 axial, 1.49
4: C6-C7-C8-C9 101°; C7-C8-C9-C10 -66°; C12-C13-C14-C15 -166°; C13-C14-C15-C16 52°; C8 on C9 equatorial; C14 on C13 axial, 1.65
5: C6-C7-C8-C9 90°; C7-C8-C9-C10 62°; C12-C13-C14-C15 -61°; C13-C14-C15-C16 -59°; C8 on C9 equatorial; C14 on C13 axial, 2.35

**C#Cc1cccc(C[C@@H]2CCC[C@@H](C[C@H]3CSc4ncsc43)C2)c1**

1: C6-C7-C8-C9 71°; C7-C8-C9-C10 178°; C12-C13-C14-C15 -64°; C13-C14-C15-C16 175°; C8 on C9 axial; C14 on C13 equatorial, 0.00
2: C6-C7-C8-C9 -123°; C7-C8-C9-C10 177°; C12-C13-C14-C15 -178°; C13-C14-C15-C16 59°; C8 on C9 axial; C14 on C13 equatorial, 0.40
3: C6-C7-C8-C9 -102°; C7-C8-C9-C10 -174°; C12-C13-C14-C15 -55°; C13-C14-C15-C16 -174°; C8 on C9 equatorial; C14 on C13 axial, 1.13
4: C6-C7-C8-C9 90°; C7-C8-C9-C10 75°; C12-C13-C14-C15 -56°; C13-C14-C15-C16 -166°; C8 on C9 axial; C14 on C13 equatorial, 1.79
5: C6-C7-C8-C9 103°; C7-C8-C9-C10 -63°; C12-C13-C14-C15 -172°; C13-C14-C15-C16 -79°; C8 on C9 axial; C14 on C13 equatorial, 2.61

**C#Cc1cccc(C[C@@H]2CCC[C@H](C[C@@H]3CSc4ncsc43)C2)c1**

1: C6-C7-C8-C9 72°; C7-C8-C9-C10 -174°; C12-C13-C14-C15 59°; C13-C14-C15-C16 -177°; C8 on C9 equatorial; C14 on C13 equatorial, 0.00
2: C6-C7-C8-C9 91°; C7-C8-C9-C10 65°; C12-C13-C14-C15 57°; C13-C14-C15-C16 174°; C8 on C9 equatorial; C14 on C13 equatorial, 0.31
3: C6-C7-C8-C9 104°; C7-C8-C9-C10 -61°; C12-C13-C14-C15 179°; C13-C14-C15-C16 -58°; C8 on C9 equatorial; C14 on C13 equatorial, 0.38
4: C6-C7-C8-C9 91°; C7-C8-C9-C10 63°; C12-C13-C14-C15 61°; C13-C14-C15-C16 -177°; C8 on C9 equatorial; C14 on C13 equatorial, 0.69
5: C6-C7-C8-C9 91°; C7-C8-C9-C10 64°; C12-C13-C14-C15 177°; C13-C14-C15-C16 -59°; C8 on C9 equatorial; C14 on C13 equatorial, 0.78

**C#Cc1cccc(C[C@@H]2CCC[C@H](C[C@H]3CSc4ncsc43)C2)c1**

1: C6-C7-C8-C9 -130°; C7-C8-C9-C10 -176°; C12-C13-C14-C15 161°; C13-C14-C15-C16 -54°; C8 on C9 equatorial; C14 on C13 equatorial, 0.00
2: C6-C7-C8-C9 89°; C7-C8-C9-C10 63°; C12-C13-C14-C15 -178°; C13-C14-C15-C16 -179°; C8 on C9 equatorial; C14 on C13 equatorial, 0.66
3: C6-C7-C8-C9 105°; C7-C8-C9-C10 -62°; C12-C13-C14-C15 70°; C13-C14-C15-C16 73°; C8 on C9 equatorial; C14 on C13 equatorial, 0.77
4: C6-C7-C8-C9 75°; C7-C8-C9-C10 -174°; C12-C13-C14-C15 103°; C13-C14-C15-C16 -172°; C8 on C9 equatorial; C14 on C13 equatorial, 1.64
5: C6-C7-C8-C9 105°; C7-C8-C9-C10 -63°; C12-C13-C14-C15 104°; C13-C14-C15-C16 -173°; C8 on C9 equatorial; C14 on C13 equatorial, 1.92